Reaction energies, calculated (gas phase, 298.15 K, ±1.8 to 4 kJ/mol):

reaction	type	reaction enthalpy (kJ/mol)	Gibbs energy of reaction (kJ/mol)
NC(=O)c1c[nH]c(F)n1 + water (O) -> ammonia (N) + O=C(O)c1c[nH]c(F)n1	hydrolysis of the C(=O)-N bond	18.2	20.3
NC(=O)c1c[nH]c(F)n1 + methane (C) -> Cc1c[nH]c(F)n1 + formamide (NC=O)	exchange of groups with methane	46.6	35.8
NC(=O)c1c[nH]c(F)n1 + chlorine (ClCl) -> NC(=O)c1nc(F)[nH]c1Cl + hydrogen chloride (Cl)	chlorination of the aromatic ring	-98.9	-97.4
NC(=O)c1c[nH]c(F)n1 + nitric acid (O[N+](=O)[O-]) -> NC(=O)c1nc(F)[nH]c1[N+](=O)[O-] + water (O)	nitration of the aromatic ring with nitric acid	-76.9	-69.1
CSC(C)N + methane (C) -> ethane (CC) + CSCN	exchange of groups with methane	24.3	20.2
CSC(C)N + chlorine (ClCl) -> CSC(N)CCl + hydrogen chloride (Cl)	chlorination of a saturated carbon	-117.7	-114.7
CSC(C)N + chlorine (ClCl) -> CSC(C)(N)Cl + hydrogen chloride (Cl)	chlorination of a saturated carbon	-137.0	-132.8
CSC(C)N + hydrogen peroxide (OO) -> CC(N)S(C)=O + water (O)	oxidation of the sulfur atom with hydrogen peroxide	-222.8	-215.9
CC(=O)Nc1ccc(OS(C)(=O)=O)cc1 + chlorine (ClCl) -> CC(=O)Nc1ccc(OS(C)(=O)=O)cc1Cl + hydrogen chloride (Cl)	chlorination of the aromatic ring	-123.2	-120.0
CC(=O)Nc1ccc(OS(C)(=O)=O)cc1 + chlorine (ClCl) -> CC(=O)Nc1ccc(OS(C)(=O)=O)c(Cl)c1 + hydrogen chloride (Cl)	chlorination of the aromatic ring	-115.6	-111.8
CC(=O)Nc1ccc(OS(C)(=O)=O)cc1 + chlorine (ClCl) -> CS(=O)(=O)Oc1ccc(NC(=O)CCl)cc1 + hydrogen chloride (Cl)	chlorination of a saturated carbon	-112.1	-106.7
CC(=O)Nc1ccc(OS(C)(=O)=O)cc1 + water (O) -> acetic acid (CC(=O)O) + CS(=O)(=O)Oc1ccc(N)cc1	hydrolysis of the C(=O)-N bond	5.6	-0.8
CC(=O)Nc1ccc(OS(C)(=O)=O)cc1 + water (O) -> CC(=O)Nc1ccc(O)cc1 + CS(=O)(=O)O	hydrolysis of the sulfonate or sulfate	1.6	-7.3
CC(=O)Nc1ccc(OS(C)(=O)=O)cc1 + methane (C) -> ethane (CC) + CS(=O)(=O)Oc1ccc(NC=O)cc1	exchange of groups with methane	37.0	36.2
CC(=O)Nc1ccc(OS(C)(=O)=O)cc1 + nitric acid (O[N+](=O)[O-]) -> CC(=O)Nc1ccc(OS(C)(=O)=O)cc1[N+](=O)[O-] + water (O)	nitration of the aromatic ring with nitric acid	-120.1	-112.1
CC(=O)Nc1ccc(OS(C)(=O)=O)cc1 + nitric acid (O[N+](=O)[O-]) -> CC(=O)Nc1ccc(OS(C)(=O)=O)c([N+](=O)[O-])c1 + water (O)	nitration of the aromatic ring with nitric acid	-103.0	-96.0